## Electron affinities of radicals, calculated (isolated molecules, 298.15 K, ±1.8 kJ/mol)

radical: anion, electron affinity (kJ/mol)
[CH2]C(=O)CC(=O)Cl: [CH2-]C(=O)CC(=O)Cl, 234.7
CC(=O)[CH]C(=O)Cl: CC(=O)[CH-]C(=O)Cl, 336.3